## Deprotonation enthalpies of CC(C)c1cccc(S(=O)(=O)NCC(C)(C)C)c1 (calculated, gas phase, 298.15 K, from a machine-learned potential, ±0.03 eV)

{"ion_formed": "CC(C)c1cccc(S(=O)(=O)[N-]CC(C)(C)C)c1", "atom": "N", "deprotonation_enthalpy_ev": 14.817}